Bond strengths of O=C1C=CC=CC1CF (calculated, isolated molecules, 298.15 K, from a machine-learned potential, ±2 kJ/mol)

bond: radicals formed | bond dissociation enthalpy (kJ/mol)
C-C: O=C1[CH]C=CC=C1 + [CH2]F | 251.1
C-F: [CH2]C1C=CC=CC1=O + [F] | 471.9
C-H: O=C1[C]=CC=CC1CF + [H] | 477.5
C-H: O=C1C=[C]C=CC1CF + [H] | 461.4
C-H: O=C1C=C[C]=CC1CF + [H] | 470.8
C-H: O=C1C=CC=[C]C1CF + [H] | 463.2
C-H: O=C1C=CC=C[C]1CF + [H] | 280.3
C-H: O=C1C=CC=CC1[CH]F + [H] | 420.6